# Isomers of C5H11FN2 (computed, isolated molecules, 298.15 K, from a machine-learned potential, ±1.5 kJ/mol)

isomer: relative enthalpy (kJ/mol)
NCN1CC[C@@H](F)C1: 0
NN1CCC(F)CC1: 42
CN(/C=C\N)CCF: 58